Computed reaction enthalpies from bond strengths (gas phase, 298.15 K, bond dissociation enthalpies in kJ/mol, ±3 kJ/mol):

CC(=O)Nc1cccc(OCC=O)c1 + ClCl -> CC(=O)Nc1cccc(OCCl)c1 + O=CCl; broken C-C in CC(=O)Nc1cccc(OCC=O)c1 333, Cl-Cl in ClCl 242; formed C-Cl in CC(=O)Nc1cccc(OCCl)c1 346, C-Cl in O=CCl 347; ΔH 575 - 693 = -118 kJ/mol

CC(=O)OCOc1cccc(C(C)=O)c1 + CCl -> C + CC(=O)OCOc1cccc(C(=O)CCl)c1; broken H-C in CC(=O)OCOc1cccc(C(C)=O)c1 405, C-Cl in CCl 350; formed H-C in C 438, C-Cl in CC(=O)OCOc1cccc(C(=O)CCl)c1 313; ΔH 755 - 751 = 4 kJ/mol

CC(=O)OCOc1cccc(C(F)(F)F)c1 + [H][H] -> COc1cccc(C(F)(F)F)c1 + CC(=O)O; broken C-O in CC(=O)OCOc1cccc(C(F)(F)F)c1 376, H-H in [H][H] 435; formed C-H in COc1cccc(C(F)(F)F)c1 411, O-H in CC(=O)O 457; ΔH 811 - 868 = -57 kJ/mol